# Electron affinities of radicals, calculated (isolated molecules, 298.15 K, ±0.02 eV)

radical: anion, electron affinity (eV)
- Cc1ccc(CC(C[O])c2cccs2)cc1: Cc1ccc(CC(C[O-])c2cccs2)cc1, 2.425
- [C]#Cc1cc(F)cc(NC(C)=O)c1: [C-]#Cc1cc(F)cc(NC(C)=O)c1, 3.481
- C#Cc1cc(F)cc([N]C(C)=O)c1: C#Cc1cc(F)cc([N-]C(C)=O)c1, 3.071
- C#Cc1cc(F)cc(NC([CH2])=O)c1: C#Cc1cc(F)cc(NC([CH2-])=O)c1, 2.206
- COC(=O)[CH]C(=O)C=CCc1ccccc1: COC(=O)[CH-]C(=O)C=CCc1ccccc1, 2.942
- [CH2]C(=O)Oc1coc(Cl)n1: [CH2-]C(=O)Oc1coc(Cl)n1, 2.421